**Geometry and vibrations of O=CCO[C@]1(C(F)(F)F)CCCC[C@H]2[C@@H]([N+](=O)[O-])CCC[C@H]21, C14H20F3NO4 (calculated, gas phase, Å, at the energy minimum)**

42
O=CCO[C@]1(C(F)(F)F)CCCC[C@H]2[C@@H]([N+](=O)[O-])CCC[C@H]21 C14H20F3NO4
H 0.2352 -2.6421 -0.0208
H -0.1342 1.4470 1.9886
H 2.3359 0.1556 -2.8805
H 0.4589 2.7168 0.9419
F 2.7030 2.2628 0.6702
C 0.0614 0.8516 -0.0917
C 1.5170 0.3291 -0.1004
H 1.5207 0.2465 2.0397
C 1.2515 -1.6427 -3.2012
F 3.6903 1.0146 -0.7732
H 2.3671 -2.3735 0.7692
F 2.0689 2.2854 -1.3865
H -1.8776 3.1333 1.6513
H -0.7920 -0.9271 -0.9504
H -2.3846 0.8208 -1.2066
O -3.2595 -1.4904 -1.3498
H 0.6012 0.2652 -2.5956
C -2.6974 1.3024 0.8653
H 3.0403 -0.1965 1.3171
C -0.2446 1.8888 0.9971
C 1.6543 -1.8087 1.3671
H -3.7024 1.6922 0.7107
C 1.4823 -0.3662 -2.4328
H 1.8625 -2.0513 2.4112
H -0.0904 1.3727 -1.0427
H -0.0031 -3.1347 1.6386
H -1.8166 -1.7643 1.2485
C 0.2406 -2.2796 1.0072
H -0.7473 -0.6666 2.0758
H 1.1886 -1.4982 -4.2952
C -0.8667 -1.2350 1.1505
C 2.4998 1.4841 -0.3978
C 1.9608 -0.3168 1.2194
O -4.1940 -0.9105 0.5173
C -0.9544 -0.3061 -0.0677
O 1.1302 -2.7293 -2.7021
H -2.6954 0.7919 1.8280
H -1.7468 2.9796 -0.0896
C -2.3422 0.3271 -0.2343
C -1.6656 2.4256 0.8504
O 1.7021 -0.6753 -1.0841
N -3.3581 -0.7779 -0.3620

Frequencies (harmonic, cm-1): 24, 47, 56, 78, 86, 89, 116, 122, 146, 158, 173, 187, 207, 226, 241, 252, 287, 294, 310, 316, 326, 336, 365, 381, 451, 467, 496, 509, 532, 559, 579, 587, 622, 675, 708, 728, 742, 768, 779, 794, 820, 847, 869, 894, 906, 915, 942, 948, 966, 983, 1000, 1017, 1026, 1062, 1068, 1099, 1105, 1117, 1132, 1145, 1167, 1169, 1191, 1198, 1209, 1218, 1232, 1253, 1268, 1274, 1286, 1294, 1302, 1320, 1332, 1338, 1345, 1356, 1367, 1376, 1388, 1392, 1396, 1401, 1407, 1410, 1412, 1417, 1427, 1428, 1483, 1490, 1490, 1498, 1500, 1508, 1514, 1514, 1604, 1802, 2928, 3003, 3020, 3024, 3036, 3040, 3042, 3050, 3057, 3062, 3068, 3069, 3071, 3080, 3091, 3093, 3103, 3118, 3119, 3124
Zero-point energy: 215.7 kcal/mol
Entropy at 298.15 K (vibrations below 60 cm^-1 counted as 60): 611.8 J/(mol K)
Rotational constants (GHz): 0.394, 0.236, 0.195